## Computed bonds broken and formed (isolated molecules, 298.15 K, bond dissociation enthalpies in kJ/mol, machine-learned potential, ±2 kJ/mol)

O=C=CCC1CC1 + Cl -> O=C=CC(Cl)C1CC1 + [H][H]: ΔH 56.0 kJ/mol
  broken: C-H in O=C=CCC1CC1 367.8, Cl-H in Cl 431.1
  formed: C-Cl in O=C=CC(Cl)C1CC1 307.5, H-H in [H][H] 435.4

O=C=CCCC(=O)O + N -> NCC=C=O + CC(=O)O: ΔH 38.1 kJ/mol
  broken: C-C in O=C=CCCC(=O)O 314.8, N-H in N 448.6
  formed: C-N in NCC=C=O 312.7, C-H in CC(=O)O 412.6

O=C=CCCCO + CCl -> CO + O=C=CCCCCl: ΔH 1.7 kJ/mol
  broken: O-C in O=C=CCCCO 394.0, C-Cl in CCl 349.7
  formed: O-C in CO 384.1, C-Cl in O=C=CCCCCl 357.9